## Calculated electron affinities of radicals (gas phase, 298.15 K, ±0.02 eV)

radical,anion,electron affinity (eV)
COC(=O)CC(=O)[CH]C(F)(F)F,COC(=O)CC(=O)[CH-]C(F)(F)F,2.988
COC(=O)[CH]C(=O)CC(F)(F)F,COC(=O)[CH-]C(=O)CC(F)(F)F,3.169